# Electron affinities of radicals (computed, isolated molecules, 298.15 K, ±2 kJ/mol)

| radical | anion | electron affinity (kJ/mol) |
| --- | --- | --- |
| N#Cc1ccc([N]C(=O)O)cc1 | N#Cc1ccc([N-]C(=O)O)cc1 | 334 |
| N#Cc1ccc(NC([O])=O)cc1 | N#Cc1ccc(NC(=O)[O-])cc1 | 415 |